# Conformers (computed, isolated molecules, atoms numbered as in the SMILES, hydrogens last, ±0.4 kJ/mol)

## NC(=O)C/C=C\CBr

conformer: shape | energy above the lowest (kJ/mol)
- 1: H9-N1-C2-O3 -170°; N1-C2-C4-C5 -75°; C2-C4-C5-C6 117°; C5-C6-C7-Br8 -92° | 0.00
- 2: H9-N1-C2-O3 -3°; N1-C2-C4-C5 -96°; C2-C4-C5-C6 -82°; C5-C6-C7-Br8 -110° | 6.15

16
NC(=O)C/C=C\CBr conformer 1, 0.00 kJ/mol
N 2.1786 0.0524 -0.1904
C 1.5490 -1.0604 -0.6472
O 2.1246 -2.1082 -0.8626
C 0.0495 -0.8942 -0.8686
C -0.6610 -0.8838 0.4504
C -1.3587 0.1327 0.9682
C -1.6136 1.4244 0.2846
Br -0.2247 2.7480 0.7410
H 1.6581 0.8546 0.1198
H 3.1403 -0.0374 0.0822
H -0.2666 -1.7458 -1.4669
H -0.1324 0.0213 -1.4302
H -0.5501 -1.7823 1.0457
H -1.7670 0.0305 1.9651
H -1.5872 1.3602 -0.7963
H -2.5389 1.8880 0.6050

16
NC(=O)C/C=C\CBr conformer 2, 6.15 kJ/mol
N -2.4430 -0.8326 -0.8456
C -1.1413 -0.9856 -0.4938
O -0.3568 -1.6328 -1.1597
C -0.7156 -0.2644 0.7750
C -0.0872 1.0641 0.4455
C 1.1815 1.2375 0.0654
C 2.1693 0.1450 -0.1096
Br 3.5211 0.2400 1.3125
H -2.7557 -1.2397 -1.7078
H -3.0782 -0.2859 -0.2993
H -0.0051 -0.9127 1.2832
H -1.5672 -0.1146 1.4375
H -0.7246 1.9362 0.5146
H 1.5364 2.2420 -0.1268
H 2.7319 0.2485 -1.0310
H 1.7345 -0.8449 -0.0601

## NC(=O)C/C=C/C[N+](=O)[O-]

- 1: H11-N1-C2-O3 -179°; N1-C2-C4-C5 -28°; C2-C4-C5-C6 100°; C5-C6-C7-N8 102°; C6-C7-N8-O9 -23° | 0.00
- 2: H11-N1-C2-O3 -3°; N1-C2-C4-C5 150°; C2-C4-C5-C6 -130°; C5-C6-C7-N8 118°; C6-C7-N8-O9 59° | 7.04
- 3: H11-N1-C2-O3 6°; N1-C2-C4-C5 133°; C2-C4-C5-C6 -133°; C5-C6-C7-N8 -120°; C6-C7-N8-O9 124° | 7.62
- 4: H11-N1-C2-O3 -1°; N1-C2-C4-C5 -140°; C2-C4-C5-C6 134°; C5-C6-C7-N8 122°; C6-C7-N8-O9 57° | 7.69

18
NC(=O)C/C=C/C[N+](=O)[O-] conformer 1, 0.00 kJ/mol
N 2.0457 0.8152 -0.1357
C 2.2676 -0.2799 -0.9009
O 3.3619 -0.5783 -1.3363
C 1.0306 -1.1169 -1.2321
C -0.0382 -1.0263 -0.1956
C -1.1142 -0.2486 -0.3096
C -2.0641 -0.0316 0.8096
N -1.8270 1.3137 1.4678
O -0.7265 1.8320 1.3442
O -2.7530 1.7764 2.1069
H 1.1395 1.0476 0.2332
H 2.8299 1.4064 0.0698
H 1.3827 -2.1360 -1.3720
H 0.6593 -0.7576 -2.1932
H 0.1278 -1.5614 0.7343
H -1.2857 0.3120 -1.2212
H -3.1097 -0.0126 0.5195
H -1.9267 -0.7542 1.6115

18
NC(=O)C/C=C/C[N+](=O)[O-] conformer 2, 7.04 kJ/mol
N -3.1831 -1.1286 1.1857
C -2.4591 -0.4683 0.2463
O -2.7887 -0.4228 -0.9214
C -1.2202 0.2414 0.7698
C -0.1502 0.3043 -0.2700
C 1.1119 -0.0614 -0.0548
C 2.1455 -0.0007 -1.1280
N 3.2354 0.9592 -0.7425
O 3.8393 0.7159 0.2906
O 3.4430 1.9090 -1.4782
H -4.0450 -1.5599 0.9069
H -2.9119 -1.1463 2.1487
H -1.5397 1.2548 1.0296
H -0.8508 -0.2280 1.6814
H -0.4589 0.6551 -1.2470
H 1.4365 -0.4235 0.9126
H 2.6515 -0.9551 -1.2594
H 1.7446 0.3549 -2.0702

18
NC(=O)C/C=C/C[N+](=O)[O-] conformer 3, 7.62 kJ/mol
N -2.0652 -2.5509 -0.5768
C -1.6479 -1.3952 -1.1545
O -1.3606 -1.3152 -2.3314
C -1.6027 -0.1823 -0.2394
C -0.3090 0.5501 -0.4044
C 0.4391 0.9601 0.6178
C 1.7190 1.6995 0.4221
N 2.8564 0.9380 1.0433
O 3.8029 0.6492 0.3320
O 2.7501 0.6664 2.2293
H -2.0546 -3.3849 -1.1356
H -2.1697 -2.6322 0.4154
H -1.7637 -0.4497 0.8045
H -2.4316 0.4575 -0.5516
H 0.0036 0.7324 -1.4260
H 0.1422 0.7713 1.6418
H 1.7187 2.6584 0.9374
H 1.9730 1.8276 -0.6239

18
NC(=O)C/C=C/C[N+](=O)[O-] conformer 4, 7.69 kJ/mol
N -2.0557 2.6955 -0.1095
C -1.4722 1.8070 0.7336
O -2.0670 1.2922 1.6586
C -0.0016 1.5251 0.4696
C 0.3007 0.0714 0.6443
C 1.0219 -0.6404 -0.2194
C 1.3269 -2.0835 0.0002
N 0.8264 -2.9016 -1.1566
O 1.2542 -2.6049 -2.2616
O 0.0393 -3.8012 -0.9193
H -3.0227 2.9227 0.0335
H -1.5707 3.0782 -0.8966
H 0.5499 2.1076 1.2125
H 0.3081 1.8700 -0.5165
H -0.1098 -0.3915 1.5339
H 1.4265 -0.1927 -1.1187
H 2.3988 -2.2726 0.0248
H 0.8471 -2.4812 0.8871

## NC/C=C/CON=O

- 1: H9-N1-C2-C3 176°; N1-C2-C3-C4 124°; C3-C4-C5-O6 120°; C4-C5-O6-N7 110°; C5-O6-N7-O8 -179° | 0.00
- 2: H9-N1-C2-C3 173°; N1-C2-C3-C4 -8°; C3-C4-C5-O6 2°; C4-C5-O6-N7 -96°; C5-O6-N7-O8 177° | 0.26
- 3: H9-N1-C2-C3 69°; N1-C2-C3-C4 6°; C3-C4-C5-O6 118°; C4-C5-O6-N7 110°; C5-O6-N7-O8 -179° | 0.26
- 4: H9-N1-C2-C3 -60°; N1-C2-C3-C4 2°; C3-C4-C5-O6 124°; C4-C5-O6-N7 -91°; C5-O6-N7-O8 177° | 0.36
- 5: H9-N1-C2-C3 -65°; N1-C2-C3-C4 -117°; C3-C4-C5-O6 -3°; C4-C5-O6-N7 96°; C5-O6-N7-O8 -177° | 1.13

16
NC/C=C/CON=O conformer 1, 0.00 kJ/mol
N -1.4449 2.4076 0.9075
C -1.6732 1.2699 0.0180
C -0.3598 0.7407 -0.4598
C 0.0295 -0.5246 -0.3111
C 1.3364 -1.0453 -0.8014
O 2.1068 -1.5642 0.2989
N 2.1892 -2.9740 0.2002
O 2.7921 -3.4241 1.0988
H -2.3236 2.8183 1.1910
H -0.9754 2.0991 1.7487
H -2.2482 1.6335 -0.8357
H -2.2444 0.4522 0.4711
H 0.3019 1.4594 -0.9323
H -0.6205 -1.2387 0.1838
H 1.2052 -1.8549 -1.5204
H 1.9290 -0.2548 -1.2572

16
NC/C=C/CON=O conformer 2, 0.26 kJ/mol
N 2.5306 0.2315 -0.5664
C 1.8137 -0.6398 0.3567
C 0.3510 -0.3209 0.4226
C -0.2181 0.7320 -0.1586
C -1.6772 1.0491 -0.0964
O -2.4104 0.1148 0.7006
N -2.9767 -0.8700 -0.1451
O -3.5392 -1.6861 0.4805
H 3.5244 0.0638 -0.5004
H 2.2615 0.0195 -1.5186
H 1.9186 -1.7062 0.1227
H 2.2449 -0.5046 1.3512
H -0.2592 -1.0106 0.9933
H 0.3948 1.4363 -0.7087
H -1.8442 2.0228 0.3630
H -2.1145 1.0685 -1.0964

16
NC/C=C/CON=O conformer 3, 0.26 kJ/mol
N -2.3107 -0.9561 -0.2956
C -1.9863 -0.1909 0.9004
C -0.6015 0.3759 0.8537
C 0.2217 0.3086 -0.1909
C 1.5879 0.9023 -0.1754
O 2.5837 -0.1259 -0.3465
N 3.1865 -0.0003 -1.6187
O 3.9842 -0.8422 -1.7912
H -1.7606 -1.8050 -0.3241
H -3.2806 -1.2374 -0.2742
H -2.0831 -0.7650 1.8306
H -2.6988 0.6335 0.9786
H -0.2656 0.8710 1.7597
H -0.0983 -0.1774 -1.1041
H 1.7234 1.6255 -0.9802
H 1.7981 1.3834 0.7779

16
NC/C=C/CON=O conformer 4, 0.36 kJ/mol
N 0.2771 1.3961 2.2864
C 0.5744 -0.0052 2.0503
C 0.5255 -0.4999 0.6312
C 0.2710 0.2434 -0.4443
C 0.2536 -0.3123 -1.8283
O -1.0087 -0.0576 -2.4758
N -1.8822 -1.1429 -2.2266
O -2.9409 -0.9419 -2.6881
H 0.9240 1.9883 1.7832
H -0.6502 1.6229 1.9527
H 1.5658 -0.2164 2.4571
H -0.1177 -0.6039 2.6464
H 0.7193 -1.5607 0.4971
H 0.0624 1.3027 -0.3487
H 0.9875 0.1733 -2.4686
H 0.4391 -1.3859 -1.8241

## NC/C=C\CON=O

- 1: H9-N1-C2-C3 175°; N1-C2-C3-C4 124°; C3-C4-C5-O6 -119°; C4-C5-O6-N7 85°; C5-O6-N7-O8 -177° | 0.00
- 2: H9-N1-C2-C3 -176°; N1-C2-C3-C4 -131°; C3-C4-C5-O6 126°; C4-C5-O6-N7 109°; C5-O6-N7-O8 -179° | 1.13
- 3: H9-N1-C2-C3 -62°; N1-C2-C3-C4 -122°; C3-C4-C5-O6 123°; C4-C5-O6-N7 106°; C5-O6-N7-O8 -179° | 1.69
- 4: H9-N1-C2-C3 55°; N1-C2-C3-C4 -117°; C3-C4-C5-O6 -116°; C4-C5-O6-N7 88°; C5-O6-N7-O8 -177° | 2.54
- 5: H9-N1-C2-C3 -180°; N1-C2-C3-C4 -14°; C3-C4-C5-O6 119°; C4-C5-O6-N7 -83°; C5-O6-N7-O8 178° | 3.98

16
NC/C=C\CON=O conformer 1, 0.00 kJ/mol
N -1.8300 -0.5649 1.5637
C -1.5853 0.0854 0.2759
C -0.5044 1.1050 0.4513
C 0.6436 1.1970 -0.2248
C 1.0977 0.2937 -1.3228
O 2.3244 -0.3741 -0.9551
N 1.9999 -1.5285 -0.2094
O 2.9691 -2.0781 0.1579
H -2.6118 -1.2016 1.4929
H -1.0232 -1.1163 1.8263
H -1.3421 -0.6132 -0.5284
H -2.5054 0.5976 -0.0120
H -0.6903 1.8180 1.2462
H 1.3417 1.9818 0.0405
H 0.3576 -0.4575 -1.5856
H 1.3585 0.8557 -2.2167

16
NC/C=C\CON=O conformer 2, 1.13 kJ/mol
N -2.7691 0.0026 -0.7262
C -1.5842 -0.7931 -0.4075
C -0.9287 -0.2273 0.8124
C 0.3640 0.0620 0.9784
C 1.4552 -0.1331 -0.0196
O 2.1677 1.1035 -0.2089
N 3.4591 0.9998 0.3650
O 4.0556 2.0006 0.2426
H -3.2695 -0.4037 -1.5047
H -2.4949 0.9357 -1.0048
H -0.8712 -0.8726 -1.2329
H -1.9229 -1.8067 -0.1836
H -1.6086 -0.0329 1.6336
H 0.6869 0.4730 1.9277
H 1.0855 -0.4309 -0.9963
H 2.1751 -0.8769 0.3249

16
NC/C=C\CON=O conformer 3, 1.69 kJ/mol
N -1.4381 -0.2824 -2.4328
C -0.9363 -0.9891 -1.2542
C -1.1907 -0.2712 0.0388
C -0.2931 0.1251 0.9453
C 1.1806 -0.1001 0.8918
O 1.8708 1.1621 0.9537
N 2.4511 1.3217 2.2368
O 3.0017 2.3519 2.3240
H -2.4432 -0.1803 -2.3760
H -1.0562 0.6543 -2.4591
H 0.1257 -1.1753 -1.4005
H -1.4197 -1.9667 -1.2276
H -2.2325 -0.0328 0.2299
H -0.6386 0.6640 1.8201
H 1.5019 -0.5798 -0.0277
H 1.5165 -0.7015 1.7377

16
NC/C=C\CON=O conformer 4, 2.54 kJ/mol
N 0.2026 -2.3828 1.3166
C -0.4927 -1.3406 0.5579
C 0.2476 -0.8747 -0.6614
C 0.7285 0.3475 -0.9092
C 0.5998 1.5411 -0.0217
O -0.1871 2.5696 -0.6573
N -1.5518 2.3501 -0.3519
O -2.2337 3.1326 -0.8964
H 1.1337 -2.0680 1.5571
H 0.3215 -3.2087 0.7442
H -0.7061 -0.5146 1.2318
H -1.4582 -1.7469 0.2541
H 0.4257 -1.6423 -1.4085
H 1.2508 0.5222 -1.8422
H 0.1527 1.3056 0.9402
H 1.5667 2.0099 0.1467